Distorted molecules: computed positions (Å) and forces (eV/Å, ±0.009); atoms in the order of the SMILES, hydrogens last

**[SiH3][C@@H]1CC[C@@H](Cl)C1**

Energy above the relaxed shape: 3.824 eV

atom	x (Å)	y (Å)	z (Å)	Fx (eV/Å)	Fy (eV/Å)	Fz (eV/Å)
Si1	2.144	0.485	0.709	2.489	-0.447	-2.791
C2	0.755	-0.315	-0.206	-0.600	3.327	1.829
C3	-0.256	0.936	-0.760	3.084	-7.147	-6.354
C4	-1.596	0.571	-0.393	-3.190	-0.437	-0.808
C5	-1.516	-0.954	-0.090	-1.288	3.425	7.361
Cl6	-1.571	-1.964	-1.369	0.326	-1.934	-2.670
C7	-0.164	-0.914	0.839	0.118	-8.173	-10.978
H8	1.737	1.391	1.655	-1.058	1.449	1.693
H9	3.071	-0.466	1.354	-0.073	-0.144	0.046
H10	3.015	1.319	-0.290	-0.621	-0.641	0.753
H11	1.086	-1.016	-0.961	-0.382	0.047	-0.117
H12	0.118	1.837	-0.777	1.644	4.868	0.878
H13	-0.030	0.683	-2.089	-1.005	0.776	3.490
H14	-2.381	0.633	-1.253	1.264	0.657	1.590
H15	-1.854	1.223	0.493	-0.451	-1.193	-0.686
H16	-2.364	-1.205	0.656	1.013	0.184	-1.379
H17	-0.317	-0.592	1.699	-1.233	3.488	7.398
H18	0.064	-2.062	0.850	-0.037	1.899	0.743

**C=C[C@@H](F)OC/C=C\CCl**

Energy above the relaxed shape: 5.462 eV

atom	x (Å)	y (Å)	z (Å)	Fx (eV/Å)	Fy (eV/Å)	Fz (eV/Å)
C1	1.604	-2.716	0.601	-3.786	5.201	4.163
C2	1.787	-1.798	-0.297	2.288	-5.666	-2.435
C3	0.981	-0.729	-0.249	-0.205	5.919	-5.742
F4	1.861	0.336	-0.542	1.586	1.656	2.761
O5	0.277	-0.488	-1.471	0.724	-5.376	0.426
C6	-0.483	0.569	-1.431	-2.291	5.047	-6.094
C7	-1.769	0.444	-0.793	2.508	6.349	8.968
C8	-1.874	1.195	0.567	2.828	-3.329	-7.157
C9	-0.791	2.017	1.182	-4.984	3.459	-3.244
Cl10	-0.356	1.479	2.642	1.769	-1.911	4.260
H11	2.071	-3.532	0.662	3.557	-6.436	0.121
H12	1.061	-2.420	1.579	0.508	-0.665	-1.782
H13	2.341	-2.139	-1.199	-0.369	1.137	0.555
H14	0.371	-0.646	0.562	-1.356	0.876	2.461
H15	-0.926	0.653	-2.648	1.609	0.115	2.684
H16	0.116	1.617	-1.318	-1.542	-2.471	0.071
H17	-2.462	-0.249	-0.949	-2.717	-2.651	-1.186
H18	-2.727	1.029	1.050	-3.391	-0.396	2.209
H19	-0.051	2.062	0.434	1.336	0.731	-0.136
H20	-1.389	3.039	1.394	1.927	-1.589	-0.902

**NCC(CN)=NO**

Energy above the relaxed shape: 4.355 eV

atom	x (Å)	y (Å)	z (Å)	Fx (eV/Å)	Fy (eV/Å)	Fz (eV/Å)
N1	-0.095	1.826	0.991	-0.445	1.186	-2.222
C2	-1.092	0.768	0.572	2.007	0.509	2.971
C3	-0.485	0.012	-0.433	3.291	-5.355	-8.187
C4	0.778	-0.924	-0.247	-3.262	-2.282	4.205
N5	1.105	-1.033	1.325	-3.653	-3.025	-3.504
N6	-0.985	-0.111	-1.748	-3.417	5.469	7.486
O7	-0.406	-0.809	-2.611	11.526	-5.236	15.292
H8	0.100	2.490	0.061	-0.963	-1.767	3.822
H9	-0.375	2.275	1.902	0.312	-0.045	-1.937
H10	-1.264	0.104	1.431	0.227	0.266	0.020
H11	-2.005	1.003	0.203	-2.955	1.753	-0.858
H12	0.508	-1.986	-0.630	0.369	1.817	0.685
H13	1.674	-0.667	-0.639	2.254	1.336	-2.009
H14	1.377	-0.165	1.513	1.484	4.392	1.352
H15	1.845	-1.653	1.485	1.174	-0.981	-0.049
H16	-0.694	-0.756	-3.328	-7.948	1.964	-17.066

**CC(=O)NCOC(=O)/C=C\C(N)=O**

Energy above the relaxed shape: 2.197 eV

atom	x (Å)	y (Å)	z (Å)	Fx (eV/Å)	Fy (eV/Å)	Fz (eV/Å)
C1	-0.963	2.928	-1.258	-1.207	-1.522	-4.911
C2	-1.211	1.452	-0.983	2.276	1.499	-1.572
O3	-0.899	0.584	-1.761	-0.187	-0.706	-1.133
N4	-1.621	1.182	0.225	-1.617	-1.560	4.180
C5	-1.751	-0.166	0.708	3.164	-0.041	-2.334
O6	-0.378	-0.840	0.870	-2.986	-0.334	-2.150
C7	0.450	-0.323	1.710	-6.171	4.812	3.249
O8	0.071	0.554	2.557	1.161	-1.950	-1.903
C9	1.702	-0.744	1.583	6.991	-4.169	-2.173
C10	2.266	-1.667	0.682	-1.936	2.254	2.097
C11	1.593	-2.489	-0.328	-2.170	4.724	-4.138
N12	0.984	-1.746	-1.489	4.001	-5.153	3.095
O13	1.661	-3.654	-0.347	0.341	-3.546	0.392
H14	-1.646	3.123	-2.235	1.487	-0.151	2.251
H15	0.056	3.129	-1.609	-0.247	-0.300	0.360
H16	-1.265	3.549	-0.509	-0.717	1.717	2.000
H17	-1.553	1.870	0.951	-0.007	0.256	-0.027
H18	-2.258	-0.768	-0.006	0.145	-0.494	-0.829
H19	-2.202	-0.330	1.600	-1.338	0.604	2.819
H20	2.362	-0.409	2.328	0.754	0.592	0.712
H21	3.295	-1.909	0.782	0.727	-0.076	0.233
H22	0.675	-0.881	-1.332	-1.819	3.799	0.360
H23	0.589	-2.360	-2.152	-0.644	-0.254	-0.576

**C=CN1CCCO1**

Energy above the relaxed shape: 3.427 eV

atom	x (Å)	y (Å)	z (Å)	Fx (eV/Å)	Fy (eV/Å)	Fz (eV/Å)
C1	-2.005	-0.178	-1.058	-3.510	0.046	0.689
C2	-0.798	-0.121	-1.523	0.963	-3.437	6.683
N3	0.083	-0.902	-0.689	5.708	0.190	-1.102
C4	0.260	-1.027	0.795	-7.145	-1.879	-1.194
C5	0.552	0.307	1.366	4.921	-2.903	-2.090
C6	1.376	0.844	0.254	2.588	2.963	-4.422
O7	1.569	-0.141	-0.893	-2.559	-0.385	2.367
H8	-2.678	0.369	-1.636	-1.622	0.587	-0.684
H9	-2.462	-0.747	-0.175	1.323	0.949	-1.472
H10	-0.341	0.323	-2.287	1.350	1.724	-2.970
H11	0.780	-1.998	1.065	-0.333	1.712	-0.485
H12	-0.980	-1.176	0.997	3.175	-0.358	0.312
H13	1.149	0.247	2.192	1.543	-0.525	2.397
H14	-0.207	0.859	1.626	-4.340	2.835	0.695
H15	0.816	1.642	-0.271	0.043	-0.070	0.478
H16	2.454	1.342	0.312	-2.103	-1.449	0.797

**N#Cc1ccc(C[C@@H](Br)c2ccccc2)cc1**

Energy above the relaxed shape: 0.573 eV

atom	x (Å)	y (Å)	z (Å)	Fx (eV/Å)	Fy (eV/Å)	Fz (eV/Å)
N1	-1.688	-3.617	-3.991	-0.362	-0.212	-0.156
C2	-1.129	-2.838	-3.347	0.430	-0.170	-0.212
C3	-0.328	-1.928	-2.605	0.423	0.362	1.162
C4	-0.872	-0.681	-2.227	-0.165	-1.495	-1.686
C5	-0.082	0.169	-1.531	-0.903	3.543	1.401
C6	1.175	-0.156	-1.063	0.543	0.229	0.016
C7	1.977	0.842	-0.238	-1.206	-2.035	0.756
C8	1.694	0.600	1.258	-0.592	-1.087	-0.112
Br9	2.877	1.671	2.282	0.767	0.594	0.610
C10	0.278	0.847	1.675	-0.234	-1.252	-0.658
C11	-0.572	-0.220	1.979	1.291	-1.473	0.420
C12	-1.920	-0.032	2.275	1.427	-1.494	-0.115
C13	-2.449	1.189	2.200	-1.013	3.311	-0.399
C14	-1.621	2.279	1.826	-0.836	-0.190	0.300
C15	-0.277	2.090	1.556	-0.329	2.027	-0.116
C16	1.684	-1.420	-1.366	-0.117	0.375	-0.053
C17	0.963	-2.310	-2.141	-1.447	0.556	-0.340
H18	-1.838	-0.399	-2.641	0.158	0.015	0.362
H19	-0.501	1.221	-1.277	0.770	-1.900	-0.445
H20	3.006	0.673	-0.388	1.262	-0.050	-0.278
H21	1.735	1.840	-0.460	-0.343	1.288	-0.481
H22	1.900	-0.441	1.538	0.307	0.270	-0.280
H23	-0.139	-1.267	2.042	-0.547	1.388	-0.113
H24	-2.502	-0.858	2.569	-0.606	-0.912	0.198
H25	-3.514	1.397	2.391	0.668	-0.269	-0.006
H26	-2.076	3.264	1.790	0.229	-0.101	-0.139
H27	0.342	2.959	1.255	-0.399	-0.642	0.302
H28	2.665	-1.658	-1.014	0.452	-0.323	0.122
H29	1.307	-3.288	-2.395	0.373	-0.353	-0.061

**CC(=O)[C@@H]1C=CC1**

Energy above the relaxed shape: 2.449 eV

atom	x (Å)	y (Å)	z (Å)	Fx (eV/Å)	Fy (eV/Å)	Fz (eV/Å)
C1	-1.762	-0.023	1.392	-6.482	4.493	-5.204
C2	-0.862	0.639	0.391	0.329	4.147	1.668
O3	-0.731	1.899	0.488	-0.305	-3.100	-0.833
C4	0.008	-0.175	-0.484	-5.377	-2.590	-1.126
C5	1.141	-0.810	0.283	-0.454	1.127	-2.983
C6	1.940	-0.212	-0.657	4.886	-3.535	4.731
C7	0.962	0.503	-1.366	0.996	2.000	-4.901
H8	-2.703	-0.514	0.676	2.526	1.089	2.037
H9	-2.299	0.765	2.022	1.093	-1.181	-0.785
H10	-1.371	-0.742	1.884	2.661	-4.897	3.406
H11	-0.741	-0.933	-1.155	1.934	1.619	1.932
H12	1.080	-1.556	1.024	0.566	-0.523	0.786
H13	3.045	-0.416	-0.606	-0.932	0.893	-0.978
H14	1.044	1.598	-1.245	-0.339	-0.486	-0.328
H15	1.089	0.185	-2.537	-1.102	0.947	2.577

**CC(C)(C)/C=C/CBr**

Energy above the relaxed shape: 0.725 eV

atom	x (Å)	y (Å)	z (Å)	Fx (eV/Å)	Fy (eV/Å)	Fz (eV/Å)
C1	-1.700	-0.576	0.173	-0.425	2.445	-0.438
C2	-0.142	-0.814	0.156	-2.300	0.328	-0.215
C3	0.236	-1.353	1.489	2.524	-1.692	1.101
C4	0.162	-1.796	-0.941	0.669	1.459	-2.380
C5	0.639	0.418	-0.070	-3.596	1.288	0.087
C6	0.098	1.638	-0.182	1.452	0.825	-0.503
C7	0.988	2.822	-0.403	0.607	-0.086	-0.315
Br8	0.638	3.607	-2.218	0.145	-0.264	0.557
H9	-2.064	0.170	0.997	0.916	-1.305	-1.337
H10	-2.217	-1.504	0.350	-0.099	-0.404	0.002
H11	-2.091	-0.127	-0.829	0.797	-0.858	1.620
H12	-0.026	-0.724	2.334	0.008	0.273	-0.091
H13	-0.173	-2.343	1.683	-0.437	-0.050	-0.110
H14	1.375	-1.580	1.540	-1.617	0.698	-0.064
H15	1.220	-2.007	-0.959	0.497	-0.045	-0.080
H16	-0.318	-2.713	-0.860	-1.086	-1.658	0.539
H17	-0.113	-1.416	-1.996	0.400	-0.229	1.672
H18	1.648	0.334	-0.067	3.007	-0.323	-0.101
H19	-0.934	1.908	-0.230	-0.599	-0.476	0.176
H20	2.064	2.579	-0.374	-0.591	0.009	-0.195
H21	0.825	3.657	0.263	-0.273	0.064	0.074